# Computed reaction enthalpies from bond strengths (isolated molecules, 298.15 K, bond dissociation enthalpies in kJ/mol, from a machine-learned potential, ±3 kJ/mol)

O=C(CS)c1cccc(Cc2ccccc2)c1 + hydrogen chloride (Cl) → chlorobenzene (Clc1ccccc1) + Cc1cccc(C(=O)CS)c1: ΔH 32 kJ/mol
  broken: C-C in O=C(CS)c1cccc(Cc2ccccc2)c1 382, Cl-H in hydrogen chloride (Cl) 431
  formed: C-Cl in chlorobenzene (Clc1ccccc1) 405, C-H in Cc1cccc(C(=O)CS)c1 376